Computed bond strengths (isolated molecules, 298.15 K, ±0.02 eV)

**CC(=O)NCNc1cccc(F)c1**

| bond | radicals formed | bond dissociation enthalpy (eV) |
| --- | --- | --- |
| C-N | [CH2]NC(C)=O + [NH]c1cccc(F)c1 | 3.098 |
| C-C | [CH3] + O=[C]NCNc1cccc(F)c1 | 3.878 |
| C-N | CC([NH])=O + [CH2]Nc1cccc(F)c1 | 3.924 |
| N-H | CC(=O)NC[N]c1cccc(F)c1 + [H] | 3.950 |
| C-H | CC(=O)N[CH]Nc1cccc(F)c1 + [H] | 4.069 |
| C-H | [CH2]C(=O)NCNc1cccc(F)c1 + [H] | 4.266 |
| C-N | C[C]=O + [NH]CNc1cccc(F)c1 | 4.274 |
| C-N | CC(=O)NC[NH] + Fc1c[c]ccc1 | 4.468 |
| N-H | CC(=O)[N]CNc1cccc(F)c1 + [H] | 4.699 |
| C-H | CC(=O)NCNc1c[c]cc(F)c1 + [H] | 4.892 |
| C-H | CC(=O)NCNc1[c]ccc(F)c1 + [H] | 4.894 |
| C-H | CC(=O)NCNc1[c]c(F)ccc1 + [H] | 4.957 |
| C-H | CC(=O)NCNc1cc[c]c(F)c1 + [H] | 5.041 |
| C-F | CC(=O)NCNc1c[c]ccc1 + [F] | 5.496 |

**CC(=O)NCNc1cccc(N(C)C)c1**

| bond | radicals formed | bond dissociation enthalpy (eV) |
| --- | --- | --- |
| C-N | C[N]c1cccc(NCNC(C)=O)c1 + [CH3] | 3.051 |
| C-N | [CH2]NC(C)=O + CN(C)c1cccc([NH])c1 | 3.057 |
| C-C | [CH3] + CN(C)c1cccc(NCN[C]=O)c1 | 3.857 |
| N-H | CC(=O)NC[N]c1cccc(N(C)C)c1 + [H] | 3.896 |
| C-H | [CH2]N(C)c1cccc(NCNC(C)=O)c1 + [H] | 3.908 |
| C-N | CC([NH])=O + [CH2]Nc1cccc(N(C)C)c1 | 3.922 |
| C-H | CC(=O)N[CH]Nc1cccc(N(C)C)c1 + [H] | 4.046 |
| C-N | CC(=O)NCNc1c[c]ccc1 + C[N]C | 4.095 |
| C-N | C[C]=O + CN(C)c1cccc(NC[NH])c1 | 4.250 |
| C-H | [CH2]C(=O)NCNc1cccc(N(C)C)c1 + [H] | 4.262 |
| C-N | CC(=O)NC[NH] + CN(C)c1c[c]ccc1 | 4.435 |
| N-H | CC(=O)[N]CNc1cccc(N(C)C)c1 + [H] | 4.665 |
| C-H | CC(=O)NCNc1c[c]cc(N(C)C)c1 + [H] | 4.857 |
| C-H | CC(=O)NCNc1[c]c(N(C)C)ccc1 + [H] | 4.863 |
| C-H | CC(=O)NCNc1cc[c]c(N(C)C)c1 + [H] | 4.865 |
| C-H | CC(=O)NCNc1[c]ccc(N(C)C)c1 + [H] | 4.887 |

**CC(=O)NCNc1cccc(N)c1**

| bond | radicals formed | bond dissociation enthalpy (eV) |
| --- | --- | --- |
| C-N | [CH2]NC(C)=O + [NH]c1cccc(N)c1 | 3.056 |
| C-C | [CH3] + Nc1cccc(NCN[C]=O)c1 | 3.861 |
| N-H | CC(=O)NC[N]c1cccc(N)c1 + [H] | 3.890 |
| C-N | CC([NH])=O + [CH2]Nc1cccc(N)c1 | 3.921 |
| N-H | CC(=O)NCNc1cccc([NH])c1 + [H] | 3.967 |
| C-H | CC(=O)N[CH]Nc1cccc(N)c1 + [H] | 4.048 |
| C-H | [CH2]C(=O)NCNc1cccc(N)c1 + [H] | 4.264 |
| C-N | C[C]=O + [NH]CNc1cccc(N)c1 | 4.270 |
| C-N | CC(=O)NC[NH] + Nc1c[c]ccc1 | 4.443 |
| C-N | CC(=O)NCNc1c[c]ccc1 + [NH2] | 4.514 |
| N-H | CC(=O)[N]CNc1cccc(N)c1 + [H] | 4.679 |
| C-H | CC(=O)NCNc1c[c]cc(N)c1 + [H] | 4.867 |
| C-H | CC(=O)NCNc1[c]ccc(N)c1 + [H] | 4.884 |
| C-H | CC(=O)NCNc1[c]c(N)ccc1 + [H] | 4.950 |
| C-H | CC(=O)NCNc1cc[c]c(N)c1 + [H] | 4.955 |